Computed interaction energies (isolated molecules, molecules kept rigid in the shapes that they have in contact, zero with the same shapes far apart, ±0.004 eV)

[C-]#[N+]CC#C and dimethylamine (CNC), H···N

distance (Å): energy (eV)
1.85: -0.120
2.05: -0.232
2.25: -0.257
2.45: -0.243
2.65: -0.214
2.95: -0.166
3.25: -0.125
3.75: -0.077
4.25: -0.048
5.25: -0.021
6.25: -0.011
8.25: -0.003

c1cnc[nH]1 and ethylene glycol (OCCO), N···H

1.51: -0.231
1.71: -0.466
1.91: -0.518
2.11: -0.490
2.31: -0.432
2.61: -0.337
2.91: -0.256
3.41: -0.162
3.91: -0.106
4.91: -0.050
5.91: -0.026
7.91: -0.011

CCP(C)C and fluoroform (FC(F)F), P···C

3.32: -0.096
3.52: -0.155
3.72: -0.169
3.92: -0.161
4.12: -0.144
4.42: -0.115
4.72: -0.089
5.22: -0.058
5.72: -0.038
6.72: -0.017
7.72: -0.009
9.72: -0.004

hydrogen fluoride (F) and formamide (NC=O), H···O

1.22: -0.094
1.42: -0.528
1.62: -0.617
1.82: -0.572
2.02: -0.486
2.32: -0.353
2.62: -0.247
3.12: -0.134
3.62: -0.075
4.62: -0.028
5.62: -0.013
7.62: -0.004

O=C(Cl)CO and hydrogen sulfide (S), H···S

2.04: -0.104
2.24: -0.200
2.44: -0.222
2.64: -0.210
2.84: -0.184
3.14: -0.141
3.44: -0.105
3.94: -0.063
4.44: -0.039
5.44: -0.016
6.44: -0.007
8.44: -0.002

acetate (CC(=O)[O-]) and acetonitrile (CC#N), O···H

1.66: -0.552
1.86: -0.714
2.06: -0.751
2.26: -0.730
2.46: -0.682
2.76: -0.598
3.06: -0.518
3.56: -0.409
4.06: -0.329
5.06: -0.225
6.06: -0.160
8.06: -0.095